Deprotonation enthalpies (computed, isolated molecules, 298.15 K, ±0.5 kcal/mol)

O=C(CC1CC1)Oc1ccccc1:

ion formed	atom	deprotonation enthalpy (kcal/mol)
O=C([CH-]C1CC1)Oc1ccccc1	C	360.0

COc1ccc(CCCC(N)=O)cc1:

ion formed	atom	deprotonation enthalpy (kcal/mol)
COc1ccc(CCCC([NH-])=O)cc1	N	356.8
COc1ccc(CC[CH-]C(N)=O)cc1	C	371.2

C#CCC(=O)OCN(C)C:

ion formed	atom	deprotonation enthalpy (kcal/mol)
C#C[CH-]C(=O)OCN(C)C	C	351.3
[C-]#CCC(=O)OCN(C)C	C	371.0

O=C(O)CCc1cccc(C2CC2)c1:

ion formed	atom	deprotonation enthalpy (kcal/mol)
O=C([O-])CCc1cccc(C2CC2)c1	O	340.6
O=C(O)[CH-]Cc1cccc(C2CC2)c1	C	362.6

CS(=O)(=O)C1COC(C(=O)O)C1:

ion formed	atom	deprotonation enthalpy (kcal/mol)
CS(=O)(=O)C1COC(C(=O)[O-])C1	O	326.8
[CH2-]S(=O)(=O)C1COC(C(=O)O)C1	C	348.5
CS(=O)(=O)[C-]1COC(C(=O)O)C1	C	350.8
CS(=O)(=O)C1CO[C-](C(=O)O)C1	C	355.2

NCCc1cccc(O)c1:

ion formed	atom	deprotonation enthalpy (kcal/mol)
NCCc1cccc([O-])c1	O	346.6
[NH-]CCc1cccc(O)c1	N	388.6

CN=C(CCC#N)OC:

ion formed	atom	deprotonation enthalpy (kcal/mol)
CN=C(C[CH-]C#N)OC	C	367.9

O=C(c1cccs1)C1CO1:

ion formed	atom	deprotonation enthalpy (kcal/mol)
O=C(c1cccs1)[C-]1CO1	C	367.9